Enthalpies of homolysis (computed, isolated molecules, 298.15 K, some bonds left out, machine-learned potential, ±0.02 eV)

CCOC1CCCCO1

bond	radicals formed	enthalpy of homolysis (eV)
C-O	ethyl radical, [CH2]C + [O]C1CCCCO1	3.749
C-C	methyl radical, [CH3] + [CH2]OC1CCCCO1	3.809
C-O	CC[O] + [CH]1CCCCO1	3.949
C-H	CCO[C]1CCCCO1 + hydrogen atom, [H]	4.139
C-H	C[CH]OC1CCCCO1 + hydrogen atom, [H]	4.143
C-H	CCOC1CCC[CH]O1 + hydrogen atom, [H]	4.197
C-H	CCOC1C[CH]CCO1 + hydrogen atom, [H]	4.323
C-H	CCOC1CC[CH]CO1 + hydrogen atom, [H]	4.342
C-H	CCOC1[CH]CCCO1 + hydrogen atom, [H]	4.392
C-H	[CH2]COC1CCCCO1 + hydrogen atom, [H]	4.442

C#CCCC(C)C(=O)O

bond	radicals formed	enthalpy of homolysis (eV)
C-C	C#C[CH2] + [CH2]C(C)C(=O)O	3.459
C-C	C#CC[CH2] + C[CH]C(=O)O	3.614
C-C	C#CCC[CH]C(=O)O + methyl radical, [CH3]	3.634
C-H	C#C[CH]CC(C)C(=O)O + hydrogen atom, [H]	3.889
C-H	C#CCC[C](C)C(=O)O + hydrogen atom, [H]	3.935
C-C	C#CCC[CH]C + O=[C]O	3.984
C-H	C#CC[CH]C(C)C(=O)O + hydrogen atom, [H]	4.387
C-H	C#CCCC([CH2])C(=O)O + hydrogen atom, [H]	4.456
C-O	C#CCCC(C)[C]=O + hydroxyl radical, [OH]	4.748
O-H	C#CCCC(C)C([O])=O + hydrogen atom, [H]	4.758
C-C	[C]#C + [CH2]CC(C)C(=O)O	5.459
C-H	[C]#CCCC(C)C(=O)O + hydrogen atom, [H]	5.771

C#CC1COC(=O)C1Cl

bond	radicals formed	enthalpy of homolysis (eV)
C-Cl	C#CC1[CH]C(=O)OC1 + chlorine atom, [Cl]	3.318
C-H	C#C[C]1COC(=O)C1Cl + hydrogen atom, [H]	3.780
C-H	C#CC1COC(=O)[C]1Cl + hydrogen atom, [H]	3.979
C-H	C#CC1[CH]OC(=O)C1Cl + hydrogen atom, [H]	4.300
C-C	[C]#C + O=C1OC[CH]C1Cl	5.256
C-H	[C]#CC1COC(=O)C1Cl + hydrogen atom, [H]	5.811

CC(C)N1CCCC1F

bond	radicals formed	enthalpy of homolysis (eV)
C-N	isopropyl radical, C[CH]C + FC1CCC[N]1	3.627
C-H	C[C](C)N1CCCC1F + hydrogen atom, [H]	3.976
C-H	CC(C)N1[CH]CCC1F + hydrogen atom, [H]	4.000
C-H	CC(C)N1C[CH]CC1F + hydrogen atom, [H]	4.227
C-H	CC(C)N1CCC[C]1F + hydrogen atom, [H]	4.244
C-H	CC(C)N1CC[CH]C1F + hydrogen atom, [H]	4.260
C-H	[CH2]C(C)N1CCCC1F + hydrogen atom, [H]	4.417
C-F	CC(C)N1[CH]CCC1 + fluorine atom, [F]	4.913

FC(F)(F)c1ccc(C=Cc2ccccc2)cc1

bond	radicals formed	enthalpy of homolysis (eV)
C-H	FC(F)(F)c1ccc(C=[C]c2ccccc2)cc1 + hydrogen atom, [H]	4.490
C-H	FC(F)(F)c1ccc([C]=Cc2ccccc2)cc1 + hydrogen atom, [H]	4.494
C-C	F[C](F)F + [c]1ccc(C=Cc2ccccc2)cc1	4.809
C-H	FC(F)(F)c1c[c]c(C=Cc2ccccc2)cc1 + hydrogen atom, [H]	4.874
C-H	FC(F)(F)c1ccc(C=Cc2c[c]ccc2)cc1 + hydrogen atom, [H]	4.881
C-H	FC(F)(F)c1ccc(C=Cc2[c]cccc2)cc1 + hydrogen atom, [H]	4.893
C-H	FC(F)(F)c1ccc(C=Cc2cc[c]cc2)cc1 + hydrogen atom, [H]	4.902
C-H	FC(F)(F)c1[c]cc(C=Cc2ccccc2)cc1 + hydrogen atom, [H]	4.939
C-F	fluorine atom, [F] + F[C](F)c1ccc(C=Cc2ccccc2)cc1	5.069
C-C	[CH]=Cc1ccc(C(F)(F)F)cc1 + phenyl radical, [c]1ccccc1	5.074
C-C	FC(F)(F)c1cc[c]cc1 + [CH]=Cc1ccccc1	5.095

CC(C)(C)COCO

bond	radicals formed	enthalpy of homolysis (eV)
C-C	tert-butyl radical, C[C](C)C + [CH2]OCO	3.704
C-O	[CH2]C(C)(C)C + [O]CO	3.729
C-C	methyl radical, [CH3] + C[C](C)COCO	3.838
C-O	CC(C)(C)C[O] + [CH2]O	3.844
C-H	CC(C)(C)CO[CH]O + hydrogen atom, [H]	4.171
C-H	CC(C)(C)[CH]OCO + hydrogen atom, [H]	4.189
C-O	[CH2]OCC(C)(C)C + hydroxyl radical, [OH]	4.229
C-H	[CH2]C(C)(C)COCO + hydrogen atom, [H]	4.450
O-H	CC(C)(C)COC[O] + hydrogen atom, [H]	4.553

NC(=O)c1cc(C(=O)O)on1

bond	radicals formed	enthalpy of homolysis (eV)
C-N	amino radical, [NH2] + O=[C]c1cc(C(=O)O)on1	4.523
C-C	N[C]=O + O=C(O)c1c[c]no1	4.617
C-C	NC(=O)c1c[c]on1 + O=[C]O	4.716
C-O	NC(=O)c1cc([C]=O)on1 + hydroxyl radical, [OH]	4.759
O-H	NC(=O)c1cc(C([O])=O)on1 + hydrogen atom, [H]	4.851
N-H	[NH]C(=O)c1cc(C(=O)O)on1 + hydrogen atom, [H]	5.055
C-H	NC(=O)c1[c]c(C(=O)O)on1 + hydrogen atom, [H]	5.384

C=Cc1ccnc(O)c1

bond	radicals formed	enthalpy of homolysis (eV)
O-H	C=Cc1ccnc([O])c1 + hydrogen atom, [H]	4.215
C-H	C=[C]c1ccnc(O)c1 + hydrogen atom, [H]	4.523
C-H	C=Cc1c[c]nc(O)c1 + hydrogen atom, [H]	4.720
C-H	[CH]=Cc1ccnc(O)c1 + hydrogen atom, [H]	4.818
C-H	C=Cc1[c]cnc(O)c1 + hydrogen atom, [H]	4.955
C-H	C=Cc1[c]c(O)ncc1 + hydrogen atom, [H]	4.973
C-O	C=Cc1c[c]ncc1 + hydroxyl radical, [OH]	4.997
C-C	vinyl radical, [CH]=C + Oc1c[c]ccn1	5.031